# Enthalpies of isomers (calculated, isolated molecules, 298.15 K)

## C8H8N2O3S (±0.2 kcal/mol)

isomer: ΔH relative to the lowest isomer listed (kcal/mol)
O=C[C@H]1SCO[C@@H]1Oc1ccncn1: 0.0
O=C[C@H]1SCO[C@H]1Oc1ccncn1: 0.6

## C9H12N8O3S (±0.9 kcal/mol)

CO[C@]1(C(=O)Nc2nnc(NN)[nH]2)Cc2nsnc2CO1: 0.0
O=S(=O)(Nc1cncnn1)[C@H]1NCC[C@@H]1Nc1nnco1: 26.2
C#Cn1nnc(O[C@](C(C)C)(n2cnnn2)S(C)(=O)=O)n1: 108.5

## C15H29FN2OSi (±0.3 kcal/mol)

CC(=O)N[C@]12CNCC[C@]1(F)[C@@H](C)CC[C@@H]2[Si](C)(C)C: 0.0
CC(=O)N[C@]12CNCC[C@]1(F)[C@H](C)CC[C@H]2[Si](C)(C)C: 4.1
CC(=O)N[C@]12CNCC[C@]1(F)[C@@H](C)CC[C@H]2[Si](C)(C)C: 4.5
CC(=O)N[C@]12CNCC[C@@]1(F)[C@H](C)CC[C@H]2[Si](C)(C)C: 6.1

## C16H24N4 (±0.3 kcal/mol)

C(=N\[C@H]1CCCCCCN1)/[C@@H]1CCCc2cncnc21: 0.0
C(=N\[C@H]1CCCCCCN1)/[C@H]1CCCc2cncnc21: 1.6
C(=N/[C@H]1CCCCCCN1)/[C@H]1CCCc2cncnc21: 7.1
C(=N/[C@H]1CCCCCCN1)/[C@@H]1CCCc2cncnc21: 9.8

## C6H8N2O4 (±0.5 kcal/mol)

N#C[C@](O)(CCC(=O)O)C(N)=O: 0.0
NC(=O)CC(=O)C(=O)CC(N)=O: 0.8
CC(=O)NC[C@](O)(C#N)C(=O)O: 6.5
COC(=O)[C@](O)(C#N)CC(N)=O: 14.6
NC(=O)C/C=C\C(=O)C[N+](=O)[O-]: 85.5
N#CC[C@H](O)CC(=O)C[N+](=O)[O-]: 92.3
N[C@](O)(C[N+](=O)[O-])c1ccco1: 94.8
C=C[C@H](O/C=C/[N+](=O)[O-])C(N)=O: 107.6

## C5H11NO (±0.17 kcal/mol)

N[C@H]1CC[C@@H](O)C1: 0.0
N[C@H]1CC[C@H](O)C1: 3.2

## C5H11NO2 (±0.18 kcal/mol)

NC[C@H](O)/C=C\CO: 0.0
NC[C@H](O)/C=C/CO: 0.3

## C8H14O (±0.19 kcal/mol)

CC/C(=C\CO)C1CC1: 0.0
CC/C(=C/CO)C1CC1: 0.2